# Reaction thermochemistry, computed (isolated molecules, 298.15 K, ±0.5 to 1.1 kcal/mol)

reaction	ΔH (kcal/mol)	ΔG (kcal/mol)
C#CC(Oc1cnns1)(C(=O)N[Si](C)(C)C)c1nnon1 + ClCl = C#CC(Oc1snnc1Cl)(C(=O)N[Si](C)(C)C)c1nnon1 + Cl	-26.0	-24.8
COC(=O)COC(=O)Cc1ccccc1 + O[N+](=O)[O-] = COC(=O)COC(=O)Cc1ccccc1[N+](=O)[O-] + O	-29.3	-27.3
Nc1cncc(Cc2ccccc2)c1 + O[N+](=O)[O-] = Nc1cncc(Cc2ccccc2)c1[N+](=O)[O-] + O	-28.5	-26.2
CC(N)CCS + ClCl = CC(N)C(Cl)CS + Cl	-31.6	-31.0
O=CC=CC=CCl + BrBr = O=CC(Br)C(Br)C=CCl	-17.9	-6.4
CC(Br)CCS + Cl = CC(Cl)CCS + Br	1.9	1.8
CC(C)COC(=O)c1cccc(Cl)c1 + ClCl = CC(C)COC(=O)c1cc(Cl)ccc1Cl + Cl	-23.8	-23.3
CCc1ccc2ccc(C(C)C)nc2c1 + O[N+](=O)[O-] = CCc1ccc2ccc(C(C)C)nc2c1[N+](=O)[O-] + O	-26.3	-24.9
C=C(c1ccc(N)cc1)C1CC1 + O[N+](=O)[O-] = C=C(c1ccc(N)cc1[N+](=O)[O-])C1CC1 + O	-27.4	-25.9
C=Cc1cccc(NCN)c1 + Br = CC(Br)c1cccc(NCN)c1	-16.3	-5.2
COc1ccc(Br)nc1 + ClCl = ClCOc1ccc(Br)nc1 + Cl	-29.3	-28.6
COc1ccc(C=CC(=O)O)cc1 + CO = COC(=O)C=Cc1ccc(OC)cc1 + O	-4.9	-3.7